**Bond lengths and angles of O=C1O[C@@H](O)C[C@@H]1c1ccccc1 (computed, gas phase, atoms numbered as in the SMILES, hydrogens last)**

bond,length (Å)
O1=C2,1.192
C2-O3,1.367
O3-C4,1.429
C4-O5,1.395
C4-C6,1.516
C6-C7,1.529
C7-C8,1.502
C8:C9,1.392
C9:C10,1.391
C10:C11,1.389
C11:C12,1.392
C12:C13,1.389
C7-C2,1.524
C13:C8,1.395
C4-H14,1.088
O5-H15,0.961
C6-H16,1.089
C6-H17,1.086
C7-H18,1.092
C9-H19,1.083
C10-H20,1.081
C11-H21,1.081
C12-H22,1.081
C13-H23,1.083

angle,value (degrees)
O1-C2-O3,122.0
O1-C2-C7,128.7
O3-C2-C7,109.3
C2-O3-C4,110.4
O3-C4-O5,110.4
O3-C4-C6,105.4
O5-C4-C6,108.4
C4-C6-C7,102.2
C6-C7-C8,115.2
C6-C7-C2,102.3
C8-C7-C2,114.1
C7-C8-C9,120.2
C7-C8-C13,120.8
C9-C8-C13,119.0